Deprotonation enthalpies of C#CCN=CCCO (computed, gas phase, 298.15 K, machine-learned potential, ±0.02 eV)

| ion formed | atom | deprotonation enthalpy (eV) |
| --- | --- | --- |
| C#CCN=CCC[O-] | O | 16.037 |
| [C-]#CCN=CCCO | C | 16.042 |